Calculated electron affinities of radicals (gas phase, 298.15 K, machine-learned potential, ±0.5 kcal/mol)

radical	anion	electron affinity (kcal/mol)
[CH2]C(=O)N=COC	[CH2-]C(=O)N=COC	45.7
CO[CH]C(=O)N=Cc1ccc(N)cc1	CO[CH-]C(=O)N=Cc1ccc(N)cc1	41.1
COCC(=O)N=Cc1ccc([NH])cc1	COCC(=O)N=Cc1ccc([NH-])cc1	65.4
COC[CH]C(=O)N=CB(O)O	COC[CH-]C(=O)N=CB(O)O	59.0
COCCC(=O)N=CB([O])O	COCCC(=O)N=CB([O-])O	85.1
COC[CH]C(=O)N=CCC#N	COC[CH-]C(=O)N=CCC#N	58.7
COCCC(=O)N=C[CH]C#N	COCCC(=O)N=C[CH-]C#N	77.1
COC[CH]C(=O)N=CNC(C)=O	COC[CH-]C(=O)N=CNC(C)=O	56.4
COCCC(=O)N=C[N]C(C)=O	COCCC(=O)N=C[N-]C(C)=O	86.1
[CH2]C(=O)NC=NC(=O)CCOC	[CH2-]C(=O)NC=NC(=O)CCOC	60.1
COC[CH]C(=O)N=COC(C)=O	COC[CH-]C(=O)N=COC(C)=O	55.7
[CH2]C(=O)OC=NC(=O)CCOC	[CH2-]C(=O)OC=NC(=O)CCOC	64.0
CP(C)C=NC(=O)[CH]C1CC1	CP(C)C=NC(=O)[CH-]C1CC1	45.9
CP(C)[CH]C(=O)N=CS(C)(=O)=O	CP(C)[CH-]C(=O)N=CS(C)(=O)=O	66.2
[CH2]S(=O)(=O)C=NC(=O)CP(C)C	[CH2-]S(=O)(=O)C=NC(=O)CP(C)C	70.0
CP(C)[CH]C(=O)N=CS(C)=O	CP(C)[CH-]C(=O)N=CS(C)=O	62.8
[CH2]S(=O)C=NC(=O)CP(C)C	[CH2-]S(=O)C=NC(=O)CP(C)C	58.5
[CH2]S(=O)(=O)C=NC(=O)CC#N	[CH2-]S(=O)(=O)C=NC(=O)CC#N	77.0
CS(=O)(=O)C=NC(=O)[CH]C#N	CS(=O)(=O)C=NC(=O)[CH-]C#N	84.6
[CH2]S(=O)(=O)C=NC(=O)CC(F)F	[CH2-]S(=O)(=O)C=NC(=O)CC(F)F	75.1
CS(=O)(=O)C=NC(=O)[CH]C(F)F	CS(=O)(=O)C=NC(=O)[CH-]C(F)F	80.7
[CH2]S(=O)(=O)C=NC(=O)CC(N)=O	[CH2-]S(=O)(=O)C=NC(=O)CC(N)=O	78.3
CS(=O)(=O)C=NC(=O)[CH]C(N)=O	CS(=O)(=O)C=NC(=O)[CH-]C(N)=O	83.8
CS(=O)(=O)C=NC(=O)CC([NH])=O	CS(=O)(=O)C=NC(=O)CC([NH-])=O	86.4